**Bond dissociation enthalpy by substituent (calculated, gas phase, 298.15 K, machine-learned potential, ±2 kJ/mol)**

substituent: molecule; product; bond dissociation enthalpy (kJ/mol)
vinyl: C=CCCCCF; C=C[CH]CCCF + [H]; 357
formyl: O=CCCCCF; O=C[CH]CCCF + [H]; 380
cyano: N#CCCCCF; N#C[CH]CCCF + [H]; 388
methylthio: CSCCCCF; CS[CH]CCCF + [H]; 389
mercapto: FCCCCS; FCCC[CH]S + [H]; 392
carbamoyl: NC(=O)CCCCF; NC(=O)[CH]CCCF + [H]; 396
hydroxy: OCCCCF; O[CH]CCCF + [H]; 396
dimethoxyphosphoryl: COP(=O)(CCCCF)OC; COP(=O)([CH]CCCF)OC + [H]; 414
hydroxymethyl: OCCCCCF; OC[CH]CCCF + [H]; 415
tert-butyl: CC(C)(C)CCCCF; CC(C)(C)[CH]CCCF + [H]; 416
methylsulfonyl: CS(=O)(=O)CCCCF; CS(=O)(=O)[CH]CCCF + [H]; 418
H: CCCCF; [CH2]CCCF + [H]; 424

propynyl: CC#CCOC(=S)CC(N)=O; CC#CCO[C]=S + [CH2]C(N)=O; 357
2-furyl: NC(=O)CC(=S)OCc1ccco1; [CH2]C(N)=O + S=[C]OCc1ccco1; 358
4-methoxyphenyl: COc1ccc(COC(=S)CC(N)=O)cc1; COc1ccc(CO[C]=S)cc1 + [CH2]C(N)=O; 358
methyl: CCOC(=S)CC(N)=O; CCO[C]=S + [CH2]C(N)=O; 358
tert-butyl: CC(C)(C)COC(=S)CC(N)=O; CC(C)(C)CO[C]=S + [CH2]C(N)=O; 359
aminomethyl: NCCOC(=S)CC(N)=O; NCCO[C]=S + [CH2]C(N)=O; 360
H: COC(=S)CC(N)=O; CO[C]=S + [CH2]C(N)=O; 360
carbamoyl: NC(=O)COC(=S)CC(N)=O; NC(=O)CO[C]=S + [CH2]C(N)=O; 373

vinyl: C=CCC(C)CC(N)=O; C=C[CH]C(C)CC(N)=O + [H]; 361
phenyl: CC(CC(N)=O)Cc1ccccc1; CC([CH]c1ccccc1)CC(N)=O + [H]; 370
ethynyl: C#CCC(C)CC(N)=O; C#C[CH]C(C)CC(N)=O + [H]; 377
acetyl: CC(=O)CC(C)CC(N)=O; CC(=O)[CH]C(C)CC(N)=O + [H]; 389
hydroxy: CC(CO)CC(N)=O; CC([CH]O)CC(N)=O + [H]; 389
acetamido: CC(=O)NCC(C)CC(N)=O; CC(=O)N[CH]C(C)CC(N)=O + [H]; 393
cyano: CC(CC#N)CC(N)=O; CC([CH]C#N)CC(N)=O + [H]; 395
methoxy: COCC(C)CC(N)=O; CO[CH]C(C)CC(N)=O + [H]; 403
tert-butyl: CC(CC(N)=O)CC(C)(C)C; CC([CH]C(C)(C)C)CC(N)=O + [H]; 408
methyl: CCC(C)CC(N)=O; C[CH]C(C)CC(N)=O + [H]; 413
ethyl: CCCC(C)CC(N)=O; CC[CH]C(C)CC(N)=O + [H]; 415
fluoro: CC(CF)CC(N)=O; CC([CH]F)CC(N)=O + [H]; 419